Calculated conformers of C[C@]1(/C(=N/[C@@]2(O)CCOCO[C@H]2C(=O)O)C(=O)O)CN1 (isolated molecules, atoms numbered as in the SMILES, hydrogens last, ±0.4 kJ/mol)

{"conformer": "1", "shape": "C1-C2-C3-N4 151°; C3-N4-C5-O6 7°; N4-C5-O6-H24 -85°; O11-C12-C13-O14 14°; C12-C13-O15-H32 -169°; hydrogen bond N20-H···N4 2.20 Å", "relative_energy_kj_per_mol": 0.00}
{"conformer": "2", "shape": "C1-C2-C3-N4 147°; C3-N4-C5-O6 -27°; N4-C5-O6-H24 -176°; O11-C12-C13-O14 -126°; C12-C13-O15-H32 -178°; hydrogen bond O6-H···O9 2.07 Å; hydrogen bond N20-H···N4 2.21 Å", "relative_energy_kj_per_mol": 11.30}
{"conformer": "3", "shape": "C1-C2-C3-N4 2°; C3-N4-C5-O6 -26°; N4-C5-O6-H24 -69°; O11-C12-C13-O14 -8°; C12-C13-O15-H32 -179°", "relative_energy_kj_per_mol": 12.54}
{"conformer": "4", "shape": "C1-C2-C3-N4 -149°; C3-N4-C5-O6 -30°; N4-C5-O6-H24 -68°; O11-C12-C13-O14 177°; C12-C13-O15-H32 180°; hydrogen bond O6-H···O14 2.04 Å", "relative_energy_kj_per_mol": 16.36}
{"conformer": "5", "shape": "C1-C2-C3-N4 -27°; C3-N4-C5-O6 -7°; N4-C5-O6-H24 -69°; O11-C12-C13-O14 3°; C12-C13-O15-H32 -175°", "relative_energy_kj_per_mol": 17.54}